Enthalpies of isomers of C13H21N5O2, calculated (gas phase, 298.15 K, from a machine-learned potential, ±0.013 eV)

isomer: enthalpy above the lowest of these (eV)
- CCN(C(C)=O)[C@H]1CCCC[C@H]1NC(=O)c1nc[nH]n1: 0.184
- CCN(C(C)=O)[C@H]1CCCC[C@@H]1NC(=O)c1nc[nH]n1: 0.000